Bonds broken and formed (computed, isolated molecules, 298.15 K, bond dissociation enthalpies in kcal/mol, ±0.6 kcal/mol)

CS(=O)(=O)CNC(=O)OCS(C)(=O)=O + hydrogen peroxide (OO) → CS(=O)(=O)O + CS(=O)(=O)COC(=O)NCO; broken S-C in CS(=O)(=O)CNC(=O)OCS(C)(=O)=O 67.2, O-O in hydrogen peroxide (OO) 50.1; formed S-O in CS(=O)(=O)O 90.4, C-O in CS(=O)(=O)COC(=O)NCO 94.1; ΔH 117.3 - 184.5 = -67.2 kcal/mol